**Effects of one substituent (computed, isolated molecules, 298.15 K, ±0.03 eV)**

Bond dissociation enthalpy:

{"substituent": "2-furyl", "molecule": "Cc1ccc(C2C=C(c3ccco3)C2)cc1", "product": "Cc1ccc([C]2C=C(c3ccco3)C2)cc1 + [H]", "bond_dissociation_enthalpy_ev": 3.317}
{"substituent": "vinyl", "molecule": "C=CC1=CC(c2ccc(C)cc2)C1", "product": "C=CC1=C[C](c2ccc(C)cc2)C1 + [H]", "bond_dissociation_enthalpy_ev": 3.319}
{"substituent": "dimethylamino", "molecule": "Cc1ccc(C2C=C(N(C)C)C2)cc1", "product": "Cc1ccc([C]2C=C(N(C)C)C2)cc1 + [H]", "bond_dissociation_enthalpy_ev": 3.480}
{"substituent": "H", "molecule": "Cc1ccc(C2C=CC2)cc1", "product": "Cc1ccc([C]2C=CC2)cc1 + [H]", "bond_dissociation_enthalpy_ev": 3.502}
{"substituent": "acetoxy", "molecule": "CC(=O)OC1=CC(c2ccc(C)cc2)C1", "product": "CC(=O)OC1=C[C](c2ccc(C)cc2)C1 + [H]", "bond_dissociation_enthalpy_ev": 3.563}
{"substituent": "hydroxy", "molecule": "Cc1ccc(C2C=C(O)C2)cc1", "product": "Cc1ccc([C]2C=C(O)C2)cc1 + [H]", "bond_dissociation_enthalpy_ev": 3.583}

Oxidation of the C(=O)-H group with hydrogen peroxide with OO:

{"substituent": "bromo", "molecule": "CC(=O)CCN(C=O)CBr", "product": "CC(=O)CCN(CBr)C(=O)O + O", "reaction_enthalpy_ev": -3.615}
{"substituent": "amino", "molecule": "CC(=O)CCN(C=O)CN", "product": "CC(=O)CCN(CN)C(=O)O + O", "reaction_enthalpy_ev": -3.574}
{"substituent": "propynyl", "molecule": "CC#CCN(C=O)CCC(C)=O", "product": "CC#CCN(CCC(C)=O)C(=O)O + O", "reaction_enthalpy_ev": -3.555}
{"substituent": "fluoro", "molecule": "CC(=O)CCN(C=O)CF", "product": "CC(=O)CCN(CF)C(=O)O + O", "reaction_enthalpy_ev": -3.552}
{"substituent": "H", "molecule": "CC(=O)CCN(C)C=O", "product": "CC(=O)CCN(C)C(=O)O + O", "reaction_enthalpy_ev": -3.533}
{"substituent": "hydroxy", "molecule": "CC(=O)CCN(C=O)CO", "product": "CC(=O)CCN(CO)C(=O)O + O", "reaction_enthalpy_ev": -3.525}
{"substituent": "trimethylsilyl", "molecule": "CC(=O)CCN(C=O)C[Si](C)(C)C", "product": "CC(=O)CCN(C[Si](C)(C)C)C(=O)O + O", "reaction_enthalpy_ev": -3.513}
{"substituent": "phenoxy", "molecule": "CC(=O)CCN(C=O)COc1ccccc1", "product": "CC(=O)CCN(COc1ccccc1)C(=O)O + O", "reaction_enthalpy_ev": -3.506}